**Bonds broken and formed, calculated (isolated molecules, 298.15 K, bond dissociation enthalpies in kJ/mol, ±2 kJ/mol)**

COC(CC(F)F)=NCCC#N + methane (C) -> COC(C)=NCCC#N + CC(F)F; broken C-C in COC(CC(F)F)=NCCC#N 404, C-H in methane (C) 438; formed C-C in COC(C)=NCCC#N 403, C-H in CC(F)F 439; ΔH 842 - 842 = 0 kJ/mol